# Isomers (calculated, isolated molecules, 298.15 K)

## C7H13NO (±0.19 kcal/mol)

isomer: relative enthalpy (kcal/mol)
C/C(=C\N(C)C)[C@H]1CO1: 0.0
C/C(=C/N(C)C)[C@H]1CO1: 0.0

## C14H14N2O2S (±0.3 kcal/mol)

C[C@H]1CS[C@@H]2O[C@]12C#Cc1c(CCO)c[nH]c1C#N: 0.2
C[C@H]1CS[C@H]2O[C@@]12C#Cc1c(CCO)c[nH]c1C#N: 0.0

## C3H5FN2O3 (±0.4 kcal/mol)

NC(=O)[C@H](F)C[N+](=O)[O-]: 85.8
O=N[C@H](CF)C[N+](=O)[O-]: 155.0
O=C(O)CNC(=O)NF: 61.7
NC(=O)N(CF)C(=O)O: 0.0
O=NOCC(=O)NCF: 90.6

## C6H13N3O2 (±0.2 kcal/mol)

NCN(O)[C@H]1CC[C@H](C=O)N1: 0.0
NCN(O)[C@H]1CC[C@@H](C=O)N1: 0.2

## C9H9ClOS (±0.5 kcal/mol)

O=C(CS)Cc1ccc(Cl)cc1: 2.3
O=C(Cc1ccccc1)SCCl: 0.0
C[S@](=O)/C=C/c1ccc(Cl)cc1: 28.8

## C5H9NS (±0.17 kcal/mol)

C=CC/C(S)=N/C: 0.0
C=CC/C(S)=N\C: 3.6